## Calculated bonds broken and formed (isolated molecules, 298.15 K, bond dissociation enthalpies in kJ/mol, from a machine-learned potential, ±2 kJ/mol)

CCc1nc(Br)cs1 + hydrogen, [H][H] -> ethane, CC + Brc1cscn1; broken C-C in CCc1nc(Br)cs1 439, H-H in hydrogen, [H][H] 435; formed C-H in ethane, CC 423, C-H in Brc1cscn1 470; ΔH 874 - 893 = -19 kJ/mol

CCc1nc(C(=O)OC)cs1 + chloromethane, CCl -> ethane, CC + COC(=O)c1csc(CCl)n1; broken C-C in CCc1nc(C(=O)OC)cs1 325, C-Cl in chloromethane, CCl 350; formed C-C in ethane, CC 377, C-Cl in COC(=O)c1csc(CCl)n1 291; ΔH 675 - 668 = 7 kJ/mol

CCc1nc(C(C)C)cs1 + hydrogen chloride, Cl -> CCc1nc(C(C)(C)Cl)cs1 + hydrogen, [H][H]; broken C-H in CCc1nc(C(C)C)cs1 360, Cl-H in hydrogen chloride, Cl 431; formed C-Cl in CCc1nc(C(C)(C)Cl)cs1 306, H-H in hydrogen, [H][H] 435; ΔH 791 - 741 = 50 kJ/mol

CCc1nc(C2CC2)cs1 + methane, C -> propane, CCC + c1nc(C2CC2)cs1; broken C-C in CCc1nc(C2CC2)cs1 432, C-H in methane, C 438; formed C-C in propane, CCC 372, C-H in c1nc(C2CC2)cs1 458; ΔH 870 - 830 = 40 kJ/mol

CCc1nc(C=O)cs1 + ammonia, N -> ethylamine, CCN + O=Cc1cscn1; broken C-C in CCc1nc(C=O)cs1 437, N-H in ammonia, N 449; formed C-N in ethylamine, CCN 356, C-H in O=Cc1cscn1 469; ΔH 886 - 825 = 61 kJ/mol

CCc1nc(OC(C)=O)cs1 + chloromethane, CCl -> methane, C + CC(=O)Oc1csc(CCCl)n1; broken H-C in CCc1nc(OC(C)=O)cs1 428, C-Cl in chloromethane, CCl 350; formed H-C in methane, C 438, C-Cl in CC(=O)Oc1csc(CCCl)n1 357; ΔH 778 - 795 = -17 kJ/mol

CCc1nc(OC)cs1 + water, O -> methanol, CO + CCc1nc(O)cs1; broken C-O in CCc1nc(OC)cs1 251, O-H in water, O 496; formed C-O in methanol, CO 384, O-H in CCc1nc(O)cs1 350; ΔH 747 - 734 = 13 kJ/mol